# Proton affinities, calculated (isolated molecules, 298.15 K, machine-learned potential, ±2 kJ/mol)

## CSC1CCC=CC1C=O

| ion formed | atom | proton affinity (kJ/mol) |
| --- | --- | --- |
| C[SH+]C1CCC=CC1C=O | S | 869 |
| CSC1CCC=CC1C=[OH+] | O | 854 |

## c1ccc(CC2COC(C3CC3)C2)cc1

| ion formed | atom | proton affinity (kJ/mol) |
| --- | --- | --- |
| c1ccc(CC2C[OH+]C(C3CC3)C2)cc1 | O | 887 |

## N#CCNS(=O)(=O)c1cccc(S)c1

| ion formed | atom | proton affinity (kJ/mol) |
| --- | --- | --- |
| N#CCNS(=O)(=O)c1cccc([SH2+])c1 | S | 799 |
| N#CCNS(=O)(=[OH+])c1cccc(S)c1 | O | 797 |
| [NH+]#CCNS(=O)(=O)c1cccc(S)c1 | N | 788 |

## Fc1nc2ccc(Br)cc2[nH]1

| ion formed | atom | proton affinity (kJ/mol) |
| --- | --- | --- |
| Fc1[nH]c2cc(Br)ccc2[nH+]1 | N | 896 |

## OC(CF)C1CCC1

| ion formed | atom | proton affinity (kJ/mol) |
| --- | --- | --- |
| [OH2+]C(CF)C1CCC1 | O | 792 |